## Computed conformers (gas phase, atoms numbered as in the SMILES, hydrogens last, from a machine-learned potential, ±0.4 kJ/mol)

### C#CCN[C@H](O)C(=O)O

| conformer | shape | relative energy (kJ/mol) |
| --- | --- | --- |
| 1 | C2-C3-N4-C5 -70°; C3-N4-C5-O6 -70°; N4-C5-O6-H15 -136°; N4-C5-C7-O8 144°; C5-C7-O9-H16 10°; hydrogen bond O6-H···O8 2.09 Å; hydrogen bond O9-H···N4 2.09 Å | 0.0 |
| 2 | C2-C3-N4-C5 67°; C3-N4-C5-O6 40°; N4-C5-O6-H15 -135°; N4-C5-C7-O8 147°; C5-C7-O9-H16 15°; hydrogen bond O6-H···O8 2.08 Å; hydrogen bond O9-H···N4 2.12 Å | 1.9 |
| 3 | C2-C3-N4-C5 -64°; C3-N4-C5-O6 -65°; N4-C5-O6-H15 -84°; N4-C5-C7-O8 110°; C5-C7-O9-H16 177° | 4.7 |
| 4 | C2-C3-N4-C5 -174°; C3-N4-C5-O6 55°; N4-C5-O6-H15 -111°; N4-C5-C7-O8 114°; C5-C7-O9-H16 180°; hydrogen bond O6-H···O8 2.06 Å | 7.8 |
| 5 | C2-C3-N4-C5 -62°; C3-N4-C5-O6 67°; N4-C5-O6-H15 -71°; N4-C5-C7-O8 94°; C5-C7-O9-H16 179° | 10.6 |

### C#CCN[C@H](Oc1ccccc1)C(=O)O

| conformer | shape | relative energy (kJ/mol) |
| --- | --- | --- |
| 1 | C2-C3-N4-C5 -66°; C3-N4-C5-O6 -63°; N4-C5-O6-C7 172°; C5-O6-C7-C8 178°; N4-C5-C13-O14 71° | 0.0 |
| 2 | C2-C3-N4-C5 68°; C3-N4-C5-O6 -171°; N4-C5-O6-C7 79°; C5-O6-C7-C8 173°; N4-C5-C13-O14 14° | 3.2 |
| 3 | C2-C3-N4-C5 -58°; C3-N4-C5-O6 -71°; N4-C5-O6-C7 146°; C5-O6-C7-C8 -150°; N4-C5-C13-O14 -67° | 4.0 |
| 4 | C2-C3-N4-C5 -171°; C3-N4-C5-O6 53°; N4-C5-O6-C7 171°; C5-O6-C7-C8 -180°; N4-C5-C13-O14 84° | 5.7 |
| 5 | C2-C3-N4-C5 -58°; C3-N4-C5-O6 -69°; N4-C5-O6-C7 151°; C5-O6-C7-C8 21°; N4-C5-C13-O14 130° | 8.2 |